Computed acidities (isolated molecules, 298.15 K, from a machine-learned potential, ±3 kJ/mol)

C#Cc1cc(S(C)(=O)=O)c(Nc2ccc(C)cc2)s1:

{"ion_formed": "C#Cc1cc(S(C)(=O)=O)c([N-]c2ccc(C)cc2)s1", "atom": "N", "deprotonation_enthalpy_kj_per_mol": 1385.4}
{"ion_formed": "C#Cc1cc(S([CH2-])(=O)=O)c(Nc2ccc(C)cc2)s1", "atom": "C", "deprotonation_enthalpy_kj_per_mol": 1492.4}
{"ion_formed": "[C-]#Cc1cc(S(C)(=O)=O)c(Nc2ccc(C)cc2)s1", "atom": "C", "deprotonation_enthalpy_kj_per_mol": 1513.5}

C#Cc1cc(S(C)(=O)=O)c[nH]1:

{"ion_formed": "C#Cc1cc(S(C)(=O)=O)c[n-]1", "atom": "N", "deprotonation_enthalpy_kj_per_mol": 1387.1}
{"ion_formed": "[C-]#Cc1cc(S(C)(=O)=O)c[nH]1", "atom": "C", "deprotonation_enthalpy_kj_per_mol": 1507.2}
{"ion_formed": "C#Cc1cc(S([CH2-])(=O)=O)c[nH]1", "atom": "C", "deprotonation_enthalpy_kj_per_mol": 1533.9}

C#Cc1cc(S(N)(=O)=O)cc2cncnc12:

{"ion_formed": "C#Cc1cc(S([NH-])(=O)=O)cc2cncnc12", "atom": "N", "deprotonation_enthalpy_kj_per_mol": 1388.1}
{"ion_formed": "[C-]#Cc1cc(S(N)(=O)=O)cc2cncnc12", "atom": "C", "deprotonation_enthalpy_kj_per_mol": 1504.2}

C#Cc1cc(S)cc(S(N)(=O)=O)c1:

{"ion_formed": "C#Cc1cc([S-])cc(S(N)(=O)=O)c1", "atom": "S", "deprotonation_enthalpy_kj_per_mol": 1358.8}
{"ion_formed": "C#Cc1cc(S)cc(S([NH-])(=O)=O)c1", "atom": "N", "deprotonation_enthalpy_kj_per_mol": 1406.2}
{"ion_formed": "[C-]#Cc1cc(S)cc(S(N)(=O)=O)c1", "atom": "C", "deprotonation_enthalpy_kj_per_mol": 1504.2}

C#Cc1cc2c(cc1CNC(C)=O)OCN2:

{"ion_formed": "C#Cc1cc2c(cc1CNC(C)=O)OC[N-]2", "atom": "N", "deprotonation_enthalpy_kj_per_mol": 1448.3}
{"ion_formed": "C#Cc1cc2c(cc1C[N-]C(C)=O)OCN2", "atom": "N", "deprotonation_enthalpy_kj_per_mol": 1490.2}
{"ion_formed": "[C-]#Cc1cc2c(cc1CNC(C)=O)OCN2", "atom": "C", "deprotonation_enthalpy_kj_per_mol": 1505.1}
{"ion_formed": "C#Cc1cc2c(cc1CNC([CH2-])=O)OCN2", "atom": "C", "deprotonation_enthalpy_kj_per_mol": 1560.6}

C#Cc1cc2cc(CCl)ccc2cc1Cn1cncn1:

{"ion_formed": "[C-]#Cc1cc2cc(CCl)ccc2cc1Cn1cncn1", "atom": "C", "deprotonation_enthalpy_kj_per_mol": 1483.7}

C#Cc1cc2ccccc2c2[nH]ncc12:

{"ion_formed": "C#Cc1cc2ccccc2c2[n-]ncc12", "atom": "N", "deprotonation_enthalpy_kj_per_mol": 1421.9}
{"ion_formed": "[C-]#Cc1cc2ccccc2c2[nH]ncc12", "atom": "C", "deprotonation_enthalpy_kj_per_mol": 1529.9}

C#Cc1cc2ccccc2cc1OC(F)(F)F:

{"ion_formed": "[C-]#Cc1cc2ccccc2cc1OC(F)(F)F", "atom": "C", "deprotonation_enthalpy_kj_per_mol": 1524.1}